Conformers (calculated, isolated molecules, atoms numbered as in the SMILES, hydrogens last, machine-learned potential, ±0.4 kJ/mol):

CO/C(Cc1ccccc1)=N\C[C@H]1CO1:

conformer: shape | ΔE (kJ/mol)
1: C1-O2-C3-C4 -29°; O2-C3-C4-C5 -63°; C3-C4-C5-C6 -42°; C3-N11-C12-C13 -87°; N11-C12-C13-C14 -26° | 0.0
2: C1-O2-C3-C4 -8°; O2-C3-C4-C5 -71°; C3-C4-C5-C6 -41°; C3-N11-C12-C13 -176°; N11-C12-C13-C14 99° | 0.9
3: C1-O2-C3-C4 -4°; O2-C3-C4-C5 -75°; C3-C4-C5-C6 -41°; C3-N11-C12-C13 162°; N11-C12-C13-C14 -151° | 1.0
4: C1-O2-C3-C4 -10°; O2-C3-C4-C5 -73°; C3-C4-C5-C6 -44°; C3-N11-C12-C13 -176°; N11-C12-C13-C14 -17° | 1.9

CO/C(Cc1ccccc1)=N/CN(C)C:

1: C1-O2-C3-C4 177°; O2-C3-C4-C5 -101°; C3-C4-C5-C6 -128°; C3-N11-C12-N13 -131°; N11-C12-N13-C14 -61° | 0.0
2: C1-O2-C3-C4 177°; O2-C3-C4-C5 -93°; C3-C4-C5-C6 -112°; C3-N11-C12-N13 174°; N11-C12-N13-C14 -62° | 1.9
3: C1-O2-C3-C4 178°; O2-C3-C4-C5 -106°; C3-C4-C5-C6 -126°; C3-N11-C12-N13 168°; N11-C12-N13-C14 -62° | 2.0
4: C1-O2-C3-C4 179°; O2-C3-C4-C5 -63°; C3-C4-C5-C6 -82°; C3-N11-C12-N13 -75°; N11-C12-N13-C14 178° | 3.5
5: C1-O2-C3-C4 -178°; O2-C3-C4-C5 99°; C3-C4-C5-C6 -52°; C3-N11-C12-N13 -76°; N11-C12-N13-C14 176° | 4.0

CO/C(Cc1ccccc1)=N\CN(C)C:

1: C1-O2-C3-C4 -10°; O2-C3-C4-C5 -72°; C3-C4-C5-C6 141°; C3-N11-C12-N13 -180°; N11-C12-N13-C14 63° | 0.0
2: C1-O2-C3-C4 -7°; O2-C3-C4-C5 -75°; C3-C4-C5-C6 -45°; C3-N11-C12-N13 170°; N11-C12-N13-C14 -175° | 5.0
3: C1-O2-C3-C4 -7°; O2-C3-C4-C5 -72°; C3-C4-C5-C6 -38°; C3-N11-C12-N13 173°; N11-C12-N13-C14 -176° | 5.1
4: C1-O2-C3-C4 2°; O2-C3-C4-C5 -178°; C3-C4-C5-C6 -90°; C3-N11-C12-N13 -178°; N11-C12-N13-C14 62° | 6.8

CO/C(Cc1ccccc1)=N/C[N+](=O)[O-]:

1: C1-O2-C3-C4 -180°; O2-C3-C4-C5 106°; C3-C4-C5-C6 -47°; C3-N11-C12-N13 -86°; N11-C12-N13-O14 28° | 0.0
2: C1-O2-C3-C4 -179°; O2-C3-C4-C5 -110°; C3-C4-C5-C6 -139°; C3-N11-C12-N13 88°; N11-C12-N13-O14 -34° | 0.1
3: C1-O2-C3-C4 176°; O2-C3-C4-C5 -104°; C3-C4-C5-C6 61°; C3-N11-C12-N13 -97°; N11-C12-N13-O14 9° | 3.1
4: C1-O2-C3-C4 -178°; O2-C3-C4-C5 68°; C3-C4-C5-C6 63°; C3-N11-C12-N13 -82°; N11-C12-N13-O14 31° | 4.4

CO/C(Cc1ccccc1)=N\C[N+](=O)[O-]:

1: C1-O2-C3-C4 -2°; O2-C3-C4-C5 70°; C3-C4-C5-C6 -143°; C3-N11-C12-N13 -69°; N11-C12-N13-O14 -9° | 0.0
2: C1-O2-C3-C4 -17°; O2-C3-C4-C5 -68°; C3-C4-C5-C6 -44°; C3-N11-C12-N13 -68°; N11-C12-N13-O14 178° | 2.7
3: C1-O2-C3-C4 -4°; O2-C3-C4-C5 -76°; C3-C4-C5-C6 137°; C3-N11-C12-N13 164°; N11-C12-N13-O14 -58° | 4.9
4: C1-O2-C3-C4 -7°; O2-C3-C4-C5 -72°; C3-C4-C5-C6 140°; C3-N11-C12-N13 -177°; N11-C12-N13-O14 80° | 5.8

CO/C(Cc1ccco1)=N/CC(C)(C)C:

1: C1-O2-C3-C4 178°; O2-C3-C4-C5 -107°; C3-C4-C5-C6 -129°; C3-N10-C11-C12 -127°; N10-C11-C12-C13 -61° | 0.0
2: C1-O2-C3-C4 178°; O2-C3-C4-C5 -95°; C3-C4-C5-C6 -6°; C3-N10-C11-C12 -155°; N10-C11-C12-C13 -180° | 0.5
3: C1-O2-C3-C4 -178°; O2-C3-C4-C5 98°; C3-C4-C5-C6 -2°; C3-N10-C11-C12 156°; N10-C11-C12-C13 60° | 0.5
4: C1-O2-C3-C4 177°; O2-C3-C4-C5 -98°; C3-C4-C5-C6 62°; C3-N10-C11-C12 -126°; N10-C11-C12-C13 60° | 0.9
5: C1-O2-C3-C4 180°; O2-C3-C4-C5 -106°; C3-C4-C5-C6 7°; C3-N10-C11-C12 153°; N10-C11-C12-C13 -180° | 2.1